**Electron affinities of radicals, calculated (isolated molecules, 298.15 K, ±1.8 kJ/mol)**

radical,anion,electron affinity (kJ/mol)
OB(O)OC[S],OB(O)OC[S-],264.9
[O]B(O)OCS,[O-]B(O)OCS,315.3
[O]B(O)OCC1CO1,[O-]B(O)OCC1CO1,334.7
[O]B(O)OCCF,[O-]B(O)OCCF,338.6
[O]B(O)OCCCl,[O-]B(O)OCCCl,347.3
[O]B(O)OCC(F)(F)F,[O-]B(O)OCC(F)(F)F,359.3
[O]B(O)OCBr,[O-]B(O)OCBr,368.4